Computed bond dissociation enthalpy by substituent (gas phase, 298.15 K, machine-learned potential, ±0.4 kcal/mol)

substituent: molecule | product | bond dissociation enthalpy (kcal/mol)
- vinyl: C=CCSCC(C)C | [CH2]C=C + CC(C)C[S] | 59.9
- isopropenyl: C=C(C)CSCC(C)C | [CH2]C(=C)C + CC(C)C[S] | 61.8
- dimethylamino: CC(C)CSCN(C)C | CC(C)C[S] + [CH2]N(C)C | 66.2
- amino: CC(C)CSCN | CC(C)C[S] + [CH2]N | 67.5
- carboxy: CC(C)CSCC(=O)O | CC(C)C[S] + [CH2]C(=O)O | 68.5
- acetamido: CC(=O)NCSCC(C)C | [CH2]NC(C)=O + CC(C)C[S] | 68.9
- methoxy: COCSCC(C)C | [CH2]OC + CC(C)C[S] | 71.6
- hydroxy: CC(C)CSCO | CC(C)C[S] + [CH2]O | 72.0
- nitro: CC(C)CSC[N+](=O)[O-] | CC(C)C[S] + [CH2][N+](=O)[O-] | 72.4
- methyl: CCSCC(C)C | [CH2]C + CC(C)C[S] | 72.5
- aminomethyl: CC(C)CSCCN | CC(C)C[S] + [CH2]CN | 74.2
- methylsulfonyl: CC(C)CSCS(C)(=O)=O | CC(C)C[S] + [CH2]S(C)(=O)=O | 76.4